## Computed reaction enthalpies from bond strengths (gas phase, 298.15 K, bond dissociation enthalpies in kJ/mol, machine-learned potential, ±1.9 kJ/mol)

OCOc1ccccc1 + C → CCO + Oc1ccccc1: ΔH -1.0 kJ/mol
  broken: C-O in OCOc1ccccc1 291.5, C-H in C 438.0
  formed: C-C in CCO 363.9, O-H in Oc1ccccc1 366.6

[N-]=[N+]=NC=CN + C → CN=[N+]=[N-] + C=CN: ΔH 38.1 kJ/mol
  broken: N-C in [N-]=[N+]=NC=CN 369.2, C-H in C 438.0
  formed: N-C in CN=[N+]=[N-] 296.9, C-H in C=CN 472.2

CC(C=O)=NO + N → NCC(C=O)=NO + [H][H]: ΔH 88.7 kJ/mol
  broken: C-H in CC(C=O)=NO 378.8, N-H in N 448.6
  formed: C-N in NCC(C=O)=NO 303.3, H-H in [H][H] 435.4

CC(C)CN=CCO + O → OCO + C=NCC(C)C: ΔH 52.3 kJ/mol
  broken: C-C in CC(C)CN=CCO 373.0, O-H in O 496.4
  formed: C-O in OCO 412.8, C-H in C=NCC(C)C 404.3